Reaction enthalpies from bond strengths (calculated, gas phase, 298.15 K, bond dissociation enthalpies in kJ/mol, machine-learned potential, ±2 kJ/mol)

CSC(C)(C)CCO + Cl -> CSC(C)(C)C(Cl)CO + [H][H]
Broken: C-H in CSC(C)(C)CCO 412, Cl-H in Cl 431
Formed: C-Cl in CSC(C)(C)C(Cl)CO 354, H-H in [H][H] 435
ΔH = 843 - 789 = 54 kJ/mol